Conformers (calculated, gas phase, atoms numbered as in the SMILES, hydrogens last, ±0.1 kcal/mol)

**NS(=O)(=O)c1cc(NC(=O)Nc2cnnnc2)no1**

conformer: shape | relative energy (kcal/mol)
- 1: H20-N1-S2-O3 43°; N1-S2-C5-C6 123°; C6-C7-N8-C9 -178°; C7-N8-C9-O10 179°; N8-C9-N11-C12 179°; hydrogen bond N11-H···N18 1.90 Å | 0.00
- 2: H20-N1-S2-O3 0°; N1-S2-C5-C6 -119°; C6-C7-N8-C9 -180°; C7-N8-C9-O10 -180°; N8-C9-N11-C12 -180°; hydrogen bond N11-H···N18 1.89 Å | 0.05
- 3: H20-N1-S2-O3 134°; N1-S2-C5-C6 -1°; C6-C7-N8-C9 -180°; C7-N8-C9-O10 180°; N8-C9-N11-C12 -180°; hydrogen bond N11-H···N18 1.89 Å | 1.82

**C=CCCOC(=S)Cc1ccc(N)cc1**

- 1: C1-C2-C3-C4 -113°; C2-C3-C4-O5 62°; C3-C4-O5-C6 82°; C4-O5-C6-S7 6°; O5-C6-C8-C9 75° | 0.00
- 2: C1-C2-C3-C4 116°; C2-C3-C4-O5 56°; C3-C4-O5-C6 82°; C4-O5-C6-S7 7°; O5-C6-C8-C9 73° | 0.48
- 3: C1-C2-C3-C4 -121°; C2-C3-C4-O5 -64°; C3-C4-O5-C6 171°; C4-O5-C6-S7 4°; O5-C6-C8-C9 68° | 0.66
- 4: C1-C2-C3-C4 2°; C2-C3-C4-O5 -70°; C3-C4-O5-C6 175°; C4-O5-C6-S7 2°; O5-C6-C8-C9 76° | 0.75
- 5: C1-C2-C3-C4 123°; C2-C3-C4-O5 -63°; C3-C4-O5-C6 176°; C4-O5-C6-S7 4°; O5-C6-C8-C9 77° | 0.75

**C#Cc1ccc(Cc2ccccc2)o1**

- 1: C5-C6-C7-C8 1°; C6-C7-C8-C9 88° | 0.00
- 2: C5-C6-C7-C8 0°; C6-C7-C8-C9 -84° | 0.01
- 3: C5-C6-C7-C8 110°; C6-C7-C8-C9 116° | 0.66
- 4: C5-C6-C7-C8 -112°; C6-C7-C8-C9 -96° | 0.66
- 5: C5-C6-C7-C8 -111°; C6-C7-C8-C9 -162° | 0.77

**C=C[C@@H](CS)n1nnnc1S(N)(=O)=O**

- 1: C1-C2-C3-C4 117°; C2-C3-C4-S5 -178°; C3-C4-S5-H21 -91°; C2-C3-N6-N7 102°; N9-C10-S11-N12 -16° | 0.00
- 2: C1-C2-C3-C4 125°; C2-C3-C4-S5 -66°; C3-C4-S5-H21 -72°; C2-C3-N6-N7 -62°; N9-C10-S11-N12 0° | 0.73
- 3: C1-C2-C3-C4 110°; C2-C3-C4-S5 64°; C3-C4-S5-H21 -69°; C2-C3-N6-N7 -29°; N9-C10-S11-N12 3° | 1.37
- 4: C1-C2-C3-C4 -17°; C2-C3-C4-S5 -73°; C3-C4-S5-H21 64°; C2-C3-N6-N7 -80°; N9-C10-S11-N12 4° | 1.84
- 5: C1-C2-C3-C4 121°; C2-C3-C4-S5 179°; C3-C4-S5-H21 -172°; C2-C3-N6-N7 127°; N9-C10-S11-N12 17° | 2.46